## Enthalpies of isomers (calculated, isolated molecules, 298.15 K)

### C6H10O5S (±0.01 eV)

| isomer | ΔH relative to the lowest isomer listed (eV) |
| --- | --- |
| CC(=O)OC/C=C\OS(C)(=O)=O | 0.000 |
| CC(=O)OC/C=C/OS(C)(=O)=O | 0.064 |

### C7H11NO (±0.018 eV)

| isomer | ΔH relative to the lowest isomer listed (eV) |
| --- | --- |
| N#C[C@H](O)CC1CCC1 | 0.000 |
| C=C[C@](N)(O)CC#CC | 0.751 |
| C#CC[C@](N)(O)C(=C)C | 0.817 |
| C#C[C@](N)(O)CCC=C | 1.116 |

### C9H18FO2PS3 (±0.011 eV)

| isomer | ΔH relative to the lowest isomer listed (eV) |
| --- | --- |
| C[P@](CF)[C@H]1CCS[C@H](SCS(C)(=O)=O)C1 | 0.000 |
| C[P@](CF)[C@@H]1CCS[C@@H](SCS(C)(=O)=O)C1 | 0.032 |
| C[P@](CF)[C@H]1CCS[C@@H](SCS(C)(=O)=O)C1 | 0.045 |
| C[P@](CF)[C@@H]1CCS[C@H](SCS(C)(=O)=O)C1 | 0.095 |

### C8H14O3 (±0.02 eV)

| isomer | ΔH relative to the lowest isomer listed (eV) |
| --- | --- |
| CC(=O)OCC(=O)CC(C)C | 0.000 |
| COCCC(=O)CCC(C)=O | 0.861 |

### C10H19N3 (±0.01 eV)

| isomer | ΔH relative to the lowest isomer listed (eV) |
| --- | --- |
| C1CN[C@H]2NC[C@@H]3NCCC[C@]23C1 | 0.000 |
| C1CN[C@H]2NC[C@H]3NCCC[C@]23C1 | 0.171 |
| C1CN[C@H]2NC[C@H]3NCCC[C@@]23C1 | 0.248 |
| C1CN[C@H]2NC[C@@H]3NCCC[C@@]23C1 | 1.224 |

### C14H10BFN2O5 (±0.014 eV)

| isomer | ΔH relative to the lowest isomer listed (eV) |
| --- | --- |
| O=C(N[C@H]1c2c(B(O)O)coc2[C@H]1F)c1ccc2ocnc2c1 | 0.000 |
| O=C(N[C@H]1c2c(B(O)O)coc2[C@@H]1F)c1ccc2ocnc2c1 | 0.108 |

### C11H14O2S (±0.01 eV)

| isomer | ΔH relative to the lowest isomer listed (eV) |
| --- | --- |
| C/C(=C\c1ccc(C)cc1)S(C)(=O)=O | 0.000 |
| C/C(=C/c1ccc(C)cc1)S(C)(=O)=O | 0.153 |

### C9H20N2 (±0.009 eV)

| isomer | ΔH relative to the lowest isomer listed (eV) |
| --- | --- |
| CC[C@H]1CCC[C@@H](N(C)C)N1 | 0.000 |
| CC[C@H]1CCC[C@H](N(C)C)N1 | 0.040 |